## Heats of reaction (computed, gas phase, 298.15 K, from a machine-learned potential, ±0.6 kcal/mol)

| reaction | ΔH (kcal/mol) |
| --- | --- |
| C=CCC(=O)OOC + hydrogen chloride (Cl) = COOC(=O)CCCCl | -16.4 |
| C=CCC(=O)OOC + water (O) = COOC(=O)CC(C)O | -15.3 |